Computed reaction enthalpies from bond strengths (isolated molecules, 298.15 K, bond dissociation enthalpies in kJ/mol, ±2 kJ/mol)

CC(=O)OCC=CC(=O)CC(F)(F)F + Br → O=C(Br)CC(F)(F)F + C=CCOC(C)=O; broken C-C in CC(=O)OCC=CC(=O)CC(F)(F)F 406.7, Br-H in Br 364.7; formed C-Br in O=C(Br)CC(F)(F)F 283.8, C-H in C=CCOC(C)=O 465.6; ΔH 771.4 - 749.4 = 22.0 kJ/mol

CC(=O)OCC=CC(=O)CC=O + BrBr → CC(=O)OCBr + O=CCC(=O)C=CBr; broken C-C in CC(=O)OCC=CC(=O)CC=O 420.2, Br-Br in BrBr 192.5; formed C-Br in CC(=O)OCBr 276.8, C-Br in O=CCC(=O)C=CBr 332.9; ΔH 612.7 - 609.7 = 3.0 kJ/mol